# Acidities (computed, isolated molecules, 298.15 K, machine-learned potential, ±0.6 kcal/mol)

## Cc1cccc(NC(=O)CC2CC2)c1

ion formed: atom, deprotonation enthalpy (kcal/mol)
Cc1cccc([N-]C(=O)CC2CC2)c1: N, 349.1
Cc1cccc(NC(=O)[CH-]C2CC2)c1: C, 366.1

## CC(C)CC(=O)Cc1ccccc1

CC(C)CC(=O)[CH-]c1ccccc1: C, 350.0
CC(C)[CH-]C(=O)Cc1ccccc1: C, 360.8

## CC(=O)NCSCc1ccc(F)cc1

CC(=O)[N-]CSCc1ccc(F)cc1: N, 348.1
[CH2-]C(=O)NCSCc1ccc(F)cc1: C, 364.9

## CNC1CCC(CC(=O)c2cccnn2)C1

CNC1CCC([CH-]C(=O)c2cccnn2)C1: C, 353.8

## CC(C)(CBr)C(N)=O

CC(C)(CBr)C([NH-])=O: N, 350.1

## ON=Cc1nccnn1

[O-]N=Cc1nccnn1: O, 343.7